Calculated heats of reaction (gas phase, 298.15 K, machine-learned potential, ±0.6 kcal/mol):

reaction                                       type                                           ΔH (kcal/mol)
C=COC(=O)CCOC + C=CC=C → COCCC(=O)OC1CC=CCC1   Diels-Alder reaction with 1,3-butadiene        -41.9
C=COC(=O)CCOC + Cl → COCCC(=O)OCCCl            addition of hydrogen chloride to the C=C bond  -13.9
C=COC(=O)CCOC + ClCl → C=COC(=O)C(Cl)COC + Cl  chlorination of a saturated carbon             -25.3
C=COC(=O)CCOC + [H][H] → CCOC(=O)CCOC          hydrogenation of the C=C bond                  -30.9